Distorted molecules: calculated positions (Å) and forces (eV/Å, ±0.009); atoms in the order of the SMILES, hydrogens last

## C1=CN(C2CCC2)C=CN1

Energy above the relaxed shape: 4.056 eV

atom,x (Å),y (Å),z (Å),Fx (eV/Å),Fy (eV/Å),Fz (eV/Å)
C1,2.737,0.029,0.682,-4.854,4.022,1.077
C2,1.555,-0.467,0.257,5.661,-4.934,-1.575
N3,0.427,0.098,0.270,-4.117,5.623,3.549
C4,-0.608,-0.222,-0.500,-2.933,-4.471,-5.325
C5,-1.042,-1.804,-0.492,0.088,2.943,-11.362
C6,-2.480,-1.277,-0.801,-1.940,-2.216,-1.505
C7,-2.114,0.011,-0.209,1.852,0.739,2.177
C8,0.358,1.496,0.650,6.398,-1.318,0.663
C9,1.545,2.121,0.978,-5.517,0.081,-1.133
N10,2.642,1.508,1.286,-1.276,-8.125,0.807
H11,3.603,-0.440,0.556,3.441,-1.432,-0.113
H12,1.528,-1.519,-0.256,0.313,1.971,1.079
H13,-0.415,-0.010,-1.677,-0.446,-0.061,2.193
H14,-0.626,-2.509,-1.452,-0.767,1.734,3.125
H15,-1.040,-2.183,0.356,0.652,-3.700,7.688
H16,-3.382,-1.774,-0.330,1.215,0.263,-0.364
H17,-2.749,-1.266,-1.931,0.804,0.284,1.821
H18,-2.245,0.048,0.890,-0.038,-0.303,-0.403
H19,-2.530,0.867,-0.584,-1.031,2.262,-1.031
H20,-0.459,2.041,0.553,-3.665,1.761,-0.659
H21,1.481,3.159,1.110,0.176,1.336,0.298
H22,3.428,1.916,1.138,5.983,3.540,-1.005

## CC(=O)C[C@H]1N[C@H]1C

Energy above the relaxed shape: 0.172 eV

atom,x (Å),y (Å),z (Å),Fx (eV/Å),Fy (eV/Å),Fz (eV/Å)
C1,1.822,-1.914,0.196,-0.590,0.238,-1.111
C2,0.457,-1.853,0.832,0.205,1.163,-0.499
O3,0.199,-2.376,1.882,-0.193,-0.548,0.623
C4,-0.566,-0.938,0.151,-0.526,-0.424,0.227
C5,-0.454,0.460,0.721,-0.714,-0.361,0.628
N6,0.635,1.265,0.234,1.030,1.232,0.648
C7,-0.733,1.724,-0.037,-0.083,-0.940,-0.125
C8,-1.150,1.748,-1.478,-0.161,-2.476,0.150
H9,2.516,-2.422,0.837,0.316,-0.205,0.196
H10,2.149,-0.885,-0.053,-0.126,-0.510,0.174
H11,1.704,-2.450,-0.775,0.256,0.295,0.608
H12,-0.402,-0.912,-0.926,-0.057,-0.048,0.027
H13,-1.570,-1.345,0.387,0.516,0.230,-0.261
H14,-0.677,0.506,1.803,0.163,-0.044,-0.643
H15,1.046,1.818,1.003,-0.202,-0.452,-0.632
H16,-1.138,2.499,0.585,0.043,0.390,0.140
H17,-0.705,0.854,-2.005,-0.167,1.192,0.404
H18,-0.862,2.649,-1.944,0.323,0.913,-0.650
H19,-2.226,1.584,-1.577,-0.031,0.359,0.091